Conformers, computed (isolated molecules, atoms numbered as in the SMILES, hydrogens last, machine-learned potential, ±0.4 kJ/mol):

O=[N+]([O-])[C@@H]1CCCCS[C@H]1Cl:

{"conformer": "1", "shape": "O1-N2-C4-C5 82°", "relative_energy_kj_per_mol": 0.0}
{"conformer": "2", "shape": "O1-N2-C4-C5 81°", "relative_energy_kj_per_mol": 1.8}
{"conformer": "3", "shape": "O1-N2-C4-C5 142°", "relative_energy_kj_per_mol": 2.9}
{"conformer": "4", "shape": "O1-N2-C4-C5 74°", "relative_energy_kj_per_mol": 12.4}

O=[N+]([O-])[C@@H]1CCCCc2ccccc2S1:

{"conformer": "1", "shape": "O1-N2-C4-C5 102°", "relative_energy_kj_per_mol": 0.0}
{"conformer": "2", "shape": "O1-N2-C4-C5 50°", "relative_energy_kj_per_mol": 7.0}
{"conformer": "3", "shape": "O1-N2-C4-C5 -157°", "relative_energy_kj_per_mol": 18.8}
{"conformer": "4", "shape": "O1-N2-C4-C5 70°", "relative_energy_kj_per_mol": 19.2}

O=[N+]([O-])[C@@H]1CCCN1CNc1ccc(B(O)O)cc1:

{"conformer": "1", "shape": "O1-N2-C4-C5 -81°; C7-N8-C9-N10 160°; N8-C9-N10-C11 81°; C9-N10-C11-C12 31°; C13-C14-B15-O16 -174°", "relative_energy_kj_per_mol": 0.0}
{"conformer": "2", "shape": "O1-N2-C4-C5 35°; C7-N8-C9-N10 178°; N8-C9-N10-C11 -60°; C9-N10-C11-C12 166°; C13-C14-B15-O16 24°", "relative_energy_kj_per_mol": 3.8}
{"conformer": "3", "shape": "O1-N2-C4-C5 50°; C7-N8-C9-N10 -161°; N8-C9-N10-C11 59°; C9-N10-C11-C12 21°; C13-C14-B15-O16 -5°", "relative_energy_kj_per_mol": 5.8}
{"conformer": "4", "shape": "O1-N2-C4-C5 94°; C7-N8-C9-N10 61°; N8-C9-N10-C11 56°; C9-N10-C11-C12 20°; C13-C14-B15-O16 26°", "relative_energy_kj_per_mol": 8.1}
{"conformer": "5", "shape": "O1-N2-C4-C5 94°; C7-N8-C9-N10 72°; N8-C9-N10-C11 -179°; C9-N10-C11-C12 -167°; C13-C14-B15-O16 23°", "relative_energy_kj_per_mol": 13.5}

O=[N+]([O-])[C@@H]1CCCSC[C@@H]1C#Cc1cn[nH]c1:

{"conformer": "1", "shape": "O1-N2-C4-C5 -166°", "relative_energy_kj_per_mol": 0.0}
{"conformer": "2", "shape": "O1-N2-C4-C5 19°", "relative_energy_kj_per_mol": 4.5}
{"conformer": "3", "shape": "O1-N2-C4-C5 64°", "relative_energy_kj_per_mol": 8.2}
{"conformer": "4", "shape": "O1-N2-C4-C5 17°", "relative_energy_kj_per_mol": 11.4}
{"conformer": "5", "shape": "O1-N2-C4-C5 163°", "relative_energy_kj_per_mol": 17.1}

O=[N+]([O-])[C@@H]1CCCSC[C@@H]1COc1ncsn1:

{"conformer": "1", "shape": "O1-N2-C4-C5 -158°; C9-C10-C11-O12 55°; C10-C11-O12-C13 -177°; C11-O12-C13-N14 -180°", "relative_energy_kj_per_mol": 0.0}
{"conformer": "2", "shape": "O1-N2-C4-C5 29°; C9-C10-C11-O12 66°; C10-C11-O12-C13 -176°; C11-O12-C13-N14 178°", "relative_energy_kj_per_mol": 2.6}
{"conformer": "3", "shape": "O1-N2-C4-C5 -19°; C9-C10-C11-O12 170°; C10-C11-O12-C13 -79°; C11-O12-C13-N14 179°", "relative_energy_kj_per_mol": 3.6}
{"conformer": "4", "shape": "O1-N2-C4-C5 -155°; C9-C10-C11-O12 157°; C10-C11-O12-C13 -76°; C11-O12-C13-N14 180°", "relative_energy_kj_per_mol": 3.9}
{"conformer": "5", "shape": "O1-N2-C4-C5 -19°; C9-C10-C11-O12 170°; C10-C11-O12-C13 -179°; C11-O12-C13-N14 -177°", "relative_energy_kj_per_mol": 5.1}

O=[N+]([O-])[C@@H]1CCCSC[C@H]1COc1ncsn1:

{"conformer": "1", "shape": "O1-N2-C4-C5 -106°; C9-C10-C11-O12 61°; C10-C11-O12-C13 179°; C11-O12-C13-N14 -179°", "relative_energy_kj_per_mol": 0.0}
{"conformer": "2", "shape": "O1-N2-C4-C5 -98°; C9-C10-C11-O12 59°; C10-C11-O12-C13 179°; C11-O12-C13-N14 180°", "relative_energy_kj_per_mol": 1.2}
{"conformer": "3", "shape": "O1-N2-C4-C5 66°; C9-C10-C11-O12 66°; C10-C11-O12-C13 177°; C11-O12-C13-N14 3°", "relative_energy_kj_per_mol": 4.2}
{"conformer": "4", "shape": "O1-N2-C4-C5 71°; C9-C10-C11-O12 -63°; C10-C11-O12-C13 178°; C11-O12-C13-N14 -180°", "relative_energy_kj_per_mol": 5.2}
{"conformer": "5", "shape": "O1-N2-C4-C5 60°; C9-C10-C11-O12 -60°; C10-C11-O12-C13 -81°; C11-O12-C13-N14 179°", "relative_energy_kj_per_mol": 6.4}